Calculated bond dissociation enthalpy by substituent (isolated molecules, 298.15 K, ±2 kJ/mol)

substituent: molecule; product; bond dissociation enthalpy (kJ/mol)
4-methylphenyl: Cc1ccc(C=C=CCc2ccco2)cc1; Cc1ccc([C]=C=CCc2ccco2)cc1 + [H]; 358
phenyl: C(=CCc1ccco1)=Cc1ccccc1; [C](=C=CCc1ccco1)c1ccccc1 + [H]; 360
methyl: CC=C=CCc1ccco1; C[C]=C=CCc1ccco1 + [H]; 365
methoxymethyl: COCC=C=CCc1ccco1; COC[C]=C=CCc1ccco1 + [H]; 372
H: C=C=CCc1ccco1; [CH]=C=CCc1ccco1 + [H]; 378
bromo: BrC=C=CCc1ccco1; Br[C]=C=CCc1ccco1 + [H]; 397